# Computed conformers (gas phase, atoms numbered as in the SMILES, hydrogens last, from a machine-learned potential, ±0.4 kJ/mol)

## C#CN(C(=O)N(c1nnsn1)[Si](C)(C)C)N(C=C)[P@](C)C[C@@H](N)F

{"conformer": "1", "shape": "C2-N3-C4-O5 -169°; N3-C4-N6-C7 30°; C4-N6-C7-N8 50°; C4-N6-Si12-C13 178°; C2-N3-N16-C17 -91°", "relative_energy_kj_per_mol": 0.0}
{"conformer": "2", "shape": "C2-N3-C4-O5 168°; N3-C4-N6-C7 -63°; C4-N6-C7-N8 175°; C4-N6-Si12-C13 116°; C2-N3-N16-C17 -79°", "relative_energy_kj_per_mol": 2.0}
{"conformer": "3", "shape": "C2-N3-C4-O5 -178°; N3-C4-N6-C7 69°; C4-N6-C7-N8 -175°; C4-N6-Si12-C13 125°; C2-N3-N16-C17 -85°", "relative_energy_kj_per_mol": 7.3}
{"conformer": "4", "shape": "C2-N3-C4-O5 -171°; N3-C4-N6-C7 64°; C4-N6-C7-N8 9°; C4-N6-Si12-C13 119°; C2-N3-N16-C17 -96°", "relative_energy_kj_per_mol": 11.4}
{"conformer": "5", "shape": "C2-N3-C4-O5 -176°; N3-C4-N6-C7 74°; C4-N6-C7-N8 -180°; C4-N6-Si12-C13 -115°; C2-N3-N16-C17 -91°", "relative_energy_kj_per_mol": 18.9}

## C#CN(C(=O)Nc1cnc(OCC)s1)C(F)(F)c1nnc(Cl)o1

{"conformer": "1", "shape": "C2-N3-C4-O5 173°; N3-C4-N6-C7 -180°; C4-N6-C7-C8 178°; N9-C10-O11-C12 -1°; C10-O11-C12-C13 -180°", "relative_energy_kj_per_mol": 0.0}
{"conformer": "2", "shape": "C2-N3-C4-O5 172°; N3-C4-N6-C7 180°; C4-N6-C7-C8 3°; N9-C10-O11-C12 0°; C10-O11-C12-C13 179°", "relative_energy_kj_per_mol": 5.2}
{"conformer": "3", "shape": "C2-N3-C4-O5 173°; N3-C4-N6-C7 179°; C4-N6-C7-C8 -5°; N9-C10-O11-C12 0°; C10-O11-C12-C13 179°", "relative_energy_kj_per_mol": 5.4}
{"conformer": "4", "shape": "C2-N3-C4-O5 173°; N3-C4-N6-C7 -179°; C4-N6-C7-C8 -8°; N9-C10-O11-C12 0°; C10-O11-C12-C13 180°", "relative_energy_kj_per_mol": 7.9}
{"conformer": "5", "shape": "C2-N3-C4-O5 173°; N3-C4-N6-C7 -178°; C4-N6-C7-C8 -10°; N9-C10-O11-C12 -2°; C10-O11-C12-C13 -81°", "relative_energy_kj_per_mol": 9.4}

## C#CN(C(=O)Nc1cncnn1)C1CCCCCC1

{"conformer": "1", "shape": "C2-N3-C4-O5 -174°; N3-C4-N6-C7 180°; C4-N6-C7-C8 1°; C2-N3-C13-C14 72°", "relative_energy_kj_per_mol": 0.0}
{"conformer": "2", "shape": "C2-N3-C4-O5 175°; N3-C4-N6-C7 -179°; C4-N6-C7-C8 1°; C2-N3-C13-C14 -83°", "relative_energy_kj_per_mol": 0.2}
{"conformer": "3", "shape": "C2-N3-C4-O5 177°; N3-C4-N6-C7 -178°; C4-N6-C7-C8 -2°; C2-N3-C13-C14 -69°", "relative_energy_kj_per_mol": 1.1}
{"conformer": "4", "shape": "C2-N3-C4-O5 -175°; N3-C4-N6-C7 180°; C4-N6-C7-C8 1°; C2-N3-C13-C14 102°", "relative_energy_kj_per_mol": 8.1}

## C#CN(C(=O)Nc1conn1)[C@H]1CNC[C@H](F)[C@]1(F)OC

{"conformer": "1", "shape": "C2-N3-C4-O5 177°; N3-C4-N6-C7 179°; C4-N6-C7-C8 1°; C2-N3-C12-C13 -50°; C16-C18-O20-C21 49°; N3 on C12 equatorial; F17 on C16 axial; F19 on C18 axial; O20 on C18 equatorial", "relative_energy_kj_per_mol": 0.0}
{"conformer": "2", "shape": "C2-N3-C4-O5 12°; N3-C4-N6-C7 178°; C4-N6-C7-C8 9°; C2-N3-C12-C13 -34°; C16-C18-O20-C21 52°; N3 on C12 equatorial; F17 on C16 axial; F19 on C18 axial; O20 on C18 equatorial; hydrogen bond N6-H···O20 1.97 Å", "relative_energy_kj_per_mol": 4.9}
{"conformer": "3", "shape": "C2-N3-C4-O5 180°; N3-C4-N6-C7 178°; C4-N6-C7-C8 2°; C2-N3-C12-C13 -57°; C16-C18-O20-C21 53°", "relative_energy_kj_per_mol": 17.5}
{"conformer": "4", "shape": "C2-N3-C4-O5 151°; N3-C4-N6-C7 -39°; C4-N6-C7-C8 -18°; C2-N3-C12-C13 -47°; C16-C18-O20-C21 47°; N3 on C12 equatorial; F17 on C16 axial; F19 on C18 axial; O20 on C18 equatorial", "relative_energy_kj_per_mol": 21.0}
{"conformer": "5", "shape": "C2-N3-C4-O5 176°; N3-C4-N6-C7 178°; C4-N6-C7-C8 1°; C2-N3-C12-C13 -41°; C16-C18-O20-C21 -58°", "relative_energy_kj_per_mol": 26.0}

## C#CN(C(=O)Nc1nnno1)[C@H]1CS[C@H](OCC)O[C@@H]1[N+](=O)[O-]

{"conformer": "1", "shape": "C2-N3-C4-O5 -178°; N3-C4-N6-C7 180°; C4-N6-C7-N8 -178°; C2-N3-C12-C13 114°; S14-C15-O16-C17 152°", "relative_energy_kj_per_mol": 0.0}
{"conformer": "2", "shape": "C2-N3-C4-O5 -178°; N3-C4-N6-C7 -180°; C4-N6-C7-N8 0°; C2-N3-C12-C13 115°; S14-C15-O16-C17 153°", "relative_energy_kj_per_mol": 11.9}
{"conformer": "3", "shape": "C2-N3-C4-O5 -177°; N3-C4-N6-C7 -179°; C4-N6-C7-N8 179°; C2-N3-C12-C13 -9°; S14-C15-O16-C17 167°", "relative_energy_kj_per_mol": 12.5}
{"conformer": "4", "shape": "C2-N3-C4-O5 170°; N3-C4-N6-C7 177°; C4-N6-C7-N8 -3°; C2-N3-C12-C13 -73°; S14-C15-O16-C17 170°; N3 on C12 equatorial; O16 on C15 equatorial; N21 on C20 equatorial", "relative_energy_kj_per_mol": 18.9}
{"conformer": "5", "shape": "C2-N3-C4-O5 9°; N3-C4-N6-C7 -174°; C4-N6-C7-N8 -160°; C2-N3-C12-C13 -53°; S14-C15-O16-C17 129°; hydrogen bond N6-H···O23 1.95 Å", "relative_energy_kj_per_mol": 20.6}

## C#CN(C(=O)Nc1nnno1)[C@H]1CS[C@@H](OCC)O[C@H]1[N+](=O)[O-]

{"conformer": "1", "shape": "C2-N3-C4-O5 179°; N3-C4-N6-C7 -180°; C4-N6-C7-N8 -179°; C2-N3-C12-C13 -103°; S14-C15-O16-C17 68°; N3 on C12 axial; O16 on C15 equatorial; N21 on C20 equatorial", "relative_energy_kj_per_mol": 0.0}
{"conformer": "2", "shape": "C2-N3-C4-O5 174°; N3-C4-N6-C7 178°; C4-N6-C7-N8 179°; C2-N3-C12-C13 -59°; S14-C15-O16-C17 60°", "relative_energy_kj_per_mol": 0.6}
{"conformer": "3", "shape": "C2-N3-C4-O5 -179°; N3-C4-N6-C7 179°; C4-N6-C7-N8 179°; C2-N3-C12-C13 -107°; S14-C15-O16-C17 -171°; N3 on C12 axial; O16 on C15 equatorial; N21 on C20 equatorial", "relative_energy_kj_per_mol": 0.7}
{"conformer": "4", "shape": "C2-N3-C4-O5 175°; N3-C4-N6-C7 179°; C4-N6-C7-N8 180°; C2-N3-C12-C13 -58°; S14-C15-O16-C17 -172°", "relative_energy_kj_per_mol": 3.5}
{"conformer": "5", "shape": "C2-N3-C4-O5 -176°; N3-C4-N6-C7 -180°; C4-N6-C7-N8 177°; C2-N3-C12-C13 -28°; S14-C15-O16-C17 -167°", "relative_energy_kj_per_mol": 8.1}